Reaction thermochemistry (computed, gas phase, 298.15 K, machine-learned potential, ±3 kJ/mol):

| reaction | type | heat of reaction (kJ/mol) |
| --- | --- | --- |
| COC1CC(N(C)C)CCC1=O + methylamine (CN) -> CN=C1CCC(N(C)C)CC1OC + water (O) | imine formation with methylamine | -5.7 |
| COC1CC(N(C)C)CCC1=O + methanol (CO) -> COC1CC(N(C)C)CCC1(O)OC | addition of methanol to the carbonyl group | -49.5 |
| COC1CC(N(C)C)CCC1=O + water (O) -> COC1CC(N(C)C)CCC1(O)O | hydration of the carbonyl group | -37.6 |
| COC1CC(N(C)C)CCC1=O + hydrogen cyanide (C#N) -> COC1CC(N(C)C)CCC1(O)C#N | addition of hydrogen cyanide to the carbonyl group | -60.3 |
| COC1CC(OC(C)=O)CCC1=O + hydrogen ([H][H]) -> COC1CC(OC(C)=O)CCC1O | hydrogenation of the C=O bond | -76.6 |
| COC1CC(OC(C)=O)CCC1=O + methane (C) -> ethane (CC) + COC1CC(OC=O)CCC1=O | exchange of groups with methane | 41.8 |
| COC1CC(OC(C)=O)CCC1=O + chlorine (ClCl) -> COC1CC(OC(C)=O)CC(Cl)C1=O + hydrogen chloride (Cl) | chlorination of a saturated carbon | -113.2 |
| COC1CC(OC(C)=O)CCC1=O + methanol (CO) -> COC1CC(OC(C)=O)CCC1(O)OC | addition of methanol to the carbonyl group | -56.5 |